Calculated bonds broken and formed (gas phase, 298.15 K, bond dissociation enthalpies in kcal/mol, ±0.6 kcal/mol)

CCC1CC(C(=O)OC)CCC1=O + water (O) -> COC(=O)C1CCC(=O)C(C(C)O)C1 + hydrogen ([H][H]): ΔH 15.8 kcal/mol
  broken: C-H in CCC1CC(C(=O)OC)CCC1=O 99.1, O-H in water (O) 118.6
  formed: C-O in COC(=O)C1CCC(=O)C(C(C)O)C1 97.8, H-H in hydrogen ([H][H]) 104.1